Distorted molecules: calculated positions (Å) and forces (kJ/mol/Å, ±0.9); atoms in the order of the SMILES, hydrogens last

O=CC[C@@H](CC(F)(F)F)C1CCC1

Energy above the relaxed shape: 35.3 kJ/mol

{"atoms": ["O", "C", "C", "C", "C", "C", "F", "F", "F", "C", "C", "C", "C", "H", "H", "H", "H", "H", "H", "H", "H", "H", "H", "H", "H", "H"],
 "positions": [[0.884, 2.578, 0.601], [-0.129, 2.617, -0.056], [-0.808, 1.434, -0.686], [-0.118, 0.079, -0.536], [1.316, 0.027, -1.066], [1.465, 0.383, -2.518], [2.692, 0.094, -2.968], [0.595, -0.278, -3.298], [1.27, 1.693, -2.749], [-0.133, -0.399, 0.907], [-1.499, -0.652, 1.586], [-0.865, -1.872, 2.288], [0.225, -1.875, 1.195], [-0.639, 3.583, -0.229], [-0.974, 1.689, -1.735], [-1.809, 1.383, -0.244], [-0.71, -0.637, -1.115], [1.695, -0.989, -0.961], [1.963, 0.693, -0.5], [0.475, 0.261, 1.526], [-1.92, 0.136, 2.206], [-2.242, -0.967, 0.85], [-0.449, -1.595, 3.255], [-1.472, -2.767, 2.405], [1.124, -2.082, 1.453], [-0.064, -2.51, 0.355]],
 "forces": [[-0.9, -0.1, -0.8], [0.3, 1.7, 0.6], [2.5, -1.7, 0.3], [-1.8, 1.0, 2.8], [-1.3, 2.8, -0.8], [1.4, 1.7, -2.0], [-1.1, 0.0, 1.0], [0.4, 0.1, 0.5], [-0.3, -2.0, 0.3], [-7.1, -2.3, -3.4], [-2.8, 2.6, 0.1], [-4.6, -1.4, -4.9], [-555.9, 124.5, -164.0], [0.6, -0.9, 0.5], [-0.4, 0.8, -1.6], [-1.2, -0.2, 0.8], [0.4, 0.2, -0.1], [1.1, -2.3, 0.3], [0.1, -0.2, -0.6], [0.9, -0.5, 0.0], [-1.6, 1.3, 0.7], [1.6, 0.6, 1.3], [1.4, 0.1, 0.7], [-1.0, 1.9, 0.0], [578.4, -129.9, 170.5], [-9.0, 2.2, -2.3]]}

CO/C(CCC(C)=O)=N\CCl

Energy above the relaxed shape: 22.7 kJ/mol

{"atoms": ["C", "O", "C", "C", "C", "C", "C", "O", "N", "C", "Cl", "H", "H", "H", "H", "H", "H", "H", "H", "H", "H", "H", "H"],
 "positions": [[-2.265, 0.266, -2.157], [-1.91, 0.775, -0.874], [-0.911, 0.177, -0.179], [-0.258, -1.063, -0.8], [0.879, -1.517, 0.147], [2.02, -0.516, 0.079], [2.824, -0.326, 1.331], [2.257, 0.081, -0.95], [-0.518, 0.671, 0.92], [-1.154, 1.879, 1.356], [-0.473, 2.386, 2.928], [-2.586, -0.772, -2.099], [-3.094, 0.88, -2.493], [-1.438, 0.361, -2.858], [0.069, -0.893, -1.733], [-1.045, -1.861, -0.775], [1.267, -2.471, -0.218], [0.568, -1.654, 1.18], [2.184, 0.167, 2.063], [3.7, 0.282, 1.13], [3.116, -1.291, 1.746], [-2.223, 1.752, 1.508], [-0.982, 2.702, 0.665]],
 "forces": [[-0.9, 2.3, 2.4], [-10.5, 5.9, 3.5], [35.2, -13.0, -74.5], [-184.6, -100.8, 512.9], [-0.5, 18.6, -84.3], [6.4, -3.0, 3.8], [-0.6, 0.2, -2.1], [-1.0, -2.1, 4.1], [6.5, -19.0, -13.4], [-7.8, -4.9, 0.9], [0.9, -0.1, 0.7], [-0.2, 0.2, 0.4], [-0.4, 0.4, -0.4], [0.9, 0.3, -0.6], [112.1, 56.4, -313.1], [58.2, 52.6, -35.9], [7.2, -1.8, 4.3], [-22.4, 6.6, -11.9], [-0.5, 0.9, 1.5], [1.3, 1.1, 0.3], [0.3, -0.3, 0.1], [-0.7, 1.5, 1.3], [0.8, -2.4, 0.1]]}

C/N=C(\C[SiH3])COC

Energy above the relaxed shape: 816.5 kJ/mol

{"atoms": ["C", "N", "C", "C", "Si", "C", "O", "C", "H", "H", "H", "H", "H", "H", "H", "H", "H", "H", "H", "H", "H"],
 "positions": [[0.548, 0.038, 2.427], [1.22, -0.165, 1.122], [0.231, 0.098, 0.102], [-1.044, 0.588, -0.042], [-1.07, 2.165, -0.186], [1.112, -0.198, -1.294], [0.195, -1.022, -2.094], [0.233, -2.454, -1.517], [0.085, 0.979, 2.545], [1.197, -0.092, 3.218], [-0.373, -0.706, 2.756], [-1.715, 0.075, 1.126], [-1.632, 0.107, -0.647], [-0.428, 2.963, 1.121], [-0.453, 2.822, -1.397], [-2.431, 2.551, -0.075], [1.201, 0.808, -1.829], [2.071, -0.628, -0.967], [1.094, -2.671, -1.628], [-0.362, -2.81, -2.517], [-0.186, -2.389, -0.779]],
 "forces": [[-234.3, -206.0, -4.6], [-621.4, 123.7, -201.6], [1082.4, -336.8, 15.1], [-113.9, -785.4, 799.2], [67.0, 1136.6, 127.5], [-361.9, 150.8, 71.0], [209.2, -11.2, 133.9], [-426.3, 403.6, -1743.5], [-30.3, 128.7, -13.0], [166.3, -24.7, 141.3], [197.7, 117.4, -134.7], [160.7, 199.7, -275.0], [-262.9, -270.5, -398.8], [-52.5, -114.9, -167.3], [-13.0, -60.6, 32.6], [-119.7, 52.1, -26.6], [18.0, -145.5, 44.2], [-47.9, -2.0, -44.5], [1043.1, -332.4, -42.5], [99.4, -39.3, 302.9], [-759.7, 16.7, 1384.6]]}

O=C1N[C@@H](CO)[C@@H]1c1ccncc1

Energy above the relaxed shape: 206.5 kJ/mol

{"atoms": ["O", "C", "N", "C", "C", "O", "C", "C", "C", "C", "N", "C", "C", "H", "H", "H", "H", "H", "H", "H", "H", "H", "H"],
 "positions": [[-0.267, -2.864, -0.275], [0.322, -1.956, 0.005], [1.36, -1.699, 0.961], [1.353, -0.318, 0.651], [2.689, 0.235, 0.389], [3.289, -0.331, -0.688], [0.353, -0.534, -0.396], [-0.898, 0.259, -0.341], [-2.14, -0.363, -0.57], [-3.316, 0.402, -0.533], [-3.46, 1.622, -0.249], [-2.252, 2.238, -0.031], [-1.0, 1.686, -0.048], [1.614, -2.286, 1.664], [0.857, 0.195, 1.549], [3.41, 0.246, 1.17], [2.639, 1.445, 0.121], [3.349, -1.198, -0.572], [0.787, -0.324, -1.414], [-2.123, -1.455, -0.812], [-4.234, -0.107, -0.756], [-2.266, 3.329, 0.226], [-0.072, 2.109, 0.236]],
 "forces": [[-433.6, -684.3, -196.0], [485.7, 516.5, 282.7], [-194.9, -125.5, -373.0], [-2.3, 221.4, 479.3], [26.5, 476.4, -99.4], [35.9, 436.8, -272.2], [-21.1, 226.1, -314.0], [-259.8, 96.3, 34.8], [165.8, -55.9, -32.4], [-62.0, -399.8, -84.2], [183.7, 361.0, 64.1], [-19.5, 244.9, 78.8], [4.3, -360.2, -53.2], [105.4, -126.5, 246.8], [78.8, 11.3, -113.9], [-2.1, -31.0, 149.2], [-28.5, -282.8, 58.0], [41.6, -548.7, 70.3], [-19.9, -63.3, 71.3], [-42.9, 114.2, 24.0], [-35.0, -44.0, -4.9], [-40.4, -104.4, -26.4], [34.2, 121.1, 10.2]]}

CS(=O)(=O)[C@@H](CC=O)Cc1ccc(N)cc1

Energy above the relaxed shape: 51.5 kJ/mol

{"atoms": ["C", "S", "O", "O", "C", "C", "C", "O", "C", "C", "C", "C", "C", "N", "C", "C", "H", "H", "H", "H", "H", "H", "H", "H", "H", "H", "H", "H", "H", "H", "H"],
 "positions": [[1.511, 1.073, 1.458], [2.273, -0.29, 0.701], [1.989, -1.524, 1.402], [3.656, 0.084, 0.418], [1.44, -0.435, -0.95], [2.429, -1.12, -1.915], [2.062, -0.85, -3.377], [1.247, -0.076, -3.736], [0.134, -1.212, -0.889], [-0.931, -0.454, -0.089], [-1.469, 0.717, -0.574], [-2.449, 1.41, 0.16], [-2.846, 0.982, 1.39], [-3.716, 1.663, 2.187], [-2.291, -0.194, 1.902], [-1.352, -0.923, 1.132], [0.479, 0.851, 1.64], [2.052, 1.138, 2.415], [1.68, 1.965, 0.893], [1.32, 0.585, -1.255], [3.461, -0.752, -1.759], [2.494, -2.192, -1.734], [2.692, -1.416, -4.066], [-0.152, -1.338, -1.899], [0.302, -2.17, -0.427], [-1.188, 1.103, -1.537], [-2.83, 2.371, -0.228], [-4.257, 1.175, 2.785], [-4.342, 2.294, 1.633], [-2.633, -0.597, 2.843], [-0.903, -1.825, 1.562]],
 "forces": [[53.0, -23.4, 133.2], [86.8, -106.8, -201.0], [13.3, 75.7, 14.7], [-109.9, -21.6, 52.9], [127.4, -87.4, 55.9], [-4.7, 62.9, 7.8], [179.0, -134.5, 165.9], [-153.7, 132.4, -71.7], [-17.2, 131.2, 140.2], [81.7, -79.1, -111.5], [-103.9, 64.9, 36.8], [80.8, 116.0, -165.5], [43.8, -165.9, 111.4], [-34.4, 408.6, -275.4], [80.2, -102.0, -99.5], [-69.4, 10.8, 169.1], [-51.4, 3.4, 0.7], [-23.5, 13.0, -20.6], [2.5, 36.5, -40.7], [-30.9, 59.5, -30.5], [-39.8, 0.1, -13.5], [-15.6, -15.1, -5.5], [7.7, -17.0, -48.1], [-59.4, -23.8, -101.0], [16.6, -38.9, 8.0], [16.8, 5.2, -24.1], [10.9, -61.8, 13.9], [-166.6, -210.2, 223.1], [95.9, -70.6, 86.2], [7.0, 9.6, 13.2], [-23.1, 28.5, -24.1]]}

CO/C(CC1CCC1)=N/CP(C)C

Energy above the relaxed shape: 30.6 kJ/mol

{"atoms": ["C", "O", "C", "C", "C", "C", "C", "C", "N", "C", "P", "C", "C", "H", "H", "H", "H", "H", "H", "H", "H", "H", "H", "H", "H", "H", "H", "H", "H", "H", "H", "H", "H"],
 "positions": [[-3.304, -1.08, -0.254], [-2.531, 0.094, -0.486], [-1.243, -0.114, -0.835], [-0.537, 1.197, -1.051], [-0.801, 2.193, 0.063], [0.134, 3.352, 0.196], [0.044, 3.315, 1.689], [-0.356, 1.835, 1.5], [-0.801, -1.299, -0.941], [0.577, -1.521, -1.331], [1.698, -1.484, 0.145], [3.209, -2.153, -0.659], [1.102, -3.003, 0.984], [-2.884, -1.658, 0.566], [-3.329, -1.706, -1.143], [-4.299, -0.725, -0.003], [-0.87, 1.613, -2.007], [0.534, 1.018, -1.121], [-1.851, 2.485, 0.067], [-0.256, 4.366, -0.305], [1.1, 3.222, -0.222], [0.951, 3.528, 2.25], [-0.777, 3.897, 2.104], [0.52, 1.186, 1.479], [-1.103, 1.411, 2.169], [0.642, -2.508, -1.794], [0.952, -0.793, -2.057], [3.003, -3.068, -1.217], [3.96, -2.365, 0.101], [3.624, -1.408, -1.338], [0.089, -2.835, 1.345], [1.741, -3.221, 1.839], [1.1, -3.861, 0.309]],
 "forces": [[-3.0, 2.3, -1.2], [0.0, -1.1, 0.7], [0.8, 1.8, -2.1], [-4.8, -8.7, -2.0], [-10.3, -107.4, 15.4], [-167.9, 451.2, -220.2], [32.1, -52.3, 88.7], [-31.0, -55.6, 54.0], [-0.1, -1.0, 0.5], [-0.3, 1.0, -0.4], [1.3, -1.1, 0.2], [0.1, -0.5, 0.9], [1.9, 0.7, 1.1], [0.2, -0.7, 0.6], [0.2, 0.3, 0.7], [1.9, -0.8, -0.1], [1.2, -0.3, 0.9], [-0.5, 0.4, 0.6], [9.7, 14.7, -1.9], [79.5, -186.8, 87.6], [94.2, -53.4, -12.6], [-3.1, -3.8, 6.5], [0.8, 4.7, -18.2], [-1.2, 1.5, -0.6], [1.1, -5.1, 2.9], [0.0, -0.3, 0.1], [-0.1, -0.3, -0.4], [-0.3, 0.0, 0.4], [-0.4, -0.2, -0.1], [0.7, 0.6, -0.8], [-1.2, -0.3, 0.3], [-0.9, 0.2, -1.2], [-0.3, 0.1, -0.2]]}